Reaction enthalpies from bond strengths (computed, isolated molecules, 298.15 K, bond dissociation enthalpies in kJ/mol, machine-learned potential, ±2 kJ/mol)

CC(N)c1nn[nH]n1 + C (methane) -> CC(C)N + c1nn[nH]n1
Broken: C-C in CC(N)c1nn[nH]n1 447.1, C-H in C (methane) 438.0
Formed: C-C in CC(C)N 347.9, C-H in c1nn[nH]n1 510.0
ΔH = 885.1 - 857.9 = 27.2 kJ/mol